Electron affinities of radicals (calculated, gas phase, 298.15 K, from a machine-learned potential, ±2 kJ/mol)

radical	anion	electron affinity (kJ/mol)
COC(=O)CCCC[NH]	COC(=O)CCCC[NH-]	90
COC(=O)[CH]CCN(C)C	COC(=O)[CH-]CCN(C)C	158
COC(=O)[CH]CCCN	COC(=O)[CH-]CCCN	172
COC(=O)[CH]CCCO	COC(=O)[CH-]CCCO	183
COC(=O)CCCC[O]	COC(=O)CCCC[O-]	200